Conformers (calculated, isolated molecules, atoms numbered as in the SMILES, hydrogens last, ±0.1 kcal/mol)

S[C@@H]1C[C@@H]2CCCC[C@@]2(Nc2ccncc2)[C@@H]2CC[C@H]12:

conformer: shape | ΔE (kcal/mol)
1: H21-S1-C2-C3 58°; C8-C9-N10-C11 43°; C9-N10-C11-C12 27° | 0.00
2: H21-S1-C2-C3 -73°; C8-C9-N10-C11 60°; C9-N10-C11-C12 -5° | 0.96
3: H21-S1-C2-C3 58°; C8-C9-N10-C11 52°; C9-N10-C11-C12 21° | 1.10
4: H21-S1-C2-C3 -172°; C8-C9-N10-C11 53°; C9-N10-C11-C12 -164° | 1.47

S[C@@H]1C[C@@H]2CCCC[C@@]2(Nc2ccncc2)[C@H]2CC[C@@H]12:

1: H21-S1-C2-C3 67°; C8-C9-N10-C11 58°; C9-N10-C11-C12 -178°; S1 on C2 equatorial; C5 on C4 equatorial; C8 on C9 equatorial; N10 on C9 axial; C18 on C17 axial; C19 on C20 axial; C3 on C4 equatorial; N10 on C9 axial; C17 on C9 equatorial | 0.00
2: H21-S1-C2-C3 -65°; C8-C9-N10-C11 49°; C9-N10-C11-C12 17°; S1 on C2 equatorial; C5 on C4 equatorial; C8 on C9 equatorial; N10 on C9 axial; C18 on C17 axial; C19 on C20 axial; C3 on C4 equatorial; N10 on C9 axial; C17 on C9 equatorial | 0.19
3: H21-S1-C2-C3 -65°; C8-C9-N10-C11 66°; C9-N10-C11-C12 171°; S1 on C2 equatorial; C5 on C4 equatorial; C8 on C9 equatorial; N10 on C9 axial; C18 on C17 axial; C19 on C20 axial; C3 on C4 equatorial; N10 on C9 axial; C17 on C9 equatorial | 0.25
4: H21-S1-C2-C3 65°; C8-C9-N10-C11 61°; C9-N10-C11-C12 76°; S1 on C2 equatorial; C5 on C4 equatorial; C8 on C9 equatorial; N10 on C9 axial; C18 on C17 axial; C19 on C20 axial; C3 on C4 equatorial; N10 on C9 axial; C17 on C9 equatorial | 2.89

S[C@@H]1C[C@@H]2CCCC[C@@]2(Nc2ccncc2)[C@H]2CC[C@H]12:

1: H21-S1-C2-C3 -173°; C8-C9-N10-C11 58°; C9-N10-C11-C12 19° | 0.00
2: H21-S1-C2-C3 -173°; C8-C9-N10-C11 62°; C9-N10-C11-C12 14° | 0.01
3: H21-S1-C2-C3 -48°; C8-C9-N10-C11 61°; C9-N10-C11-C12 -167° | 0.75
4: H21-S1-C2-C3 -173°; C8-C9-N10-C11 75°; C9-N10-C11-C12 -11° | 4.20

S[C@@H]1C[C@@H]2CCCC[C@]2(Nc2ccncc2)[C@H]2CC[C@H]12:

1: H21-S1-C2-C3 -175°; C8-C9-N10-C11 -45°; C9-N10-C11-C12 -25° | 0.00
2: H21-S1-C2-C3 -50°; C8-C9-N10-C11 -45°; C9-N10-C11-C12 157° | 0.59
3: H21-S1-C2-C3 -175°; C8-C9-N10-C11 -43°; C9-N10-C11-C12 157° | 1.90
4: H21-S1-C2-C3 -51°; C8-C9-N10-C11 -43°; C9-N10-C11-C12 -25° | 2.38